Bonds broken and formed, computed (gas phase, 298.15 K, bond dissociation enthalpies in kcal/mol, ±0.5 kcal/mol):

CS(=O)(=O)CC(=O)OO + [H][H] (hydrogen) -> CS(=O)(=O)CC(=O)O + O (water); broken O-O in CS(=O)(=O)CC(=O)OO 46.9, H-H in [H][H] (hydrogen) 104.1; formed O-H in CS(=O)(=O)CC(=O)O 111.7, O-H in O (water) 118.6; ΔH 151.0 - 230.3 = -79.3 kcal/mol

CCNc1cccc(O)c1 + F (hydrogen fluoride) -> CCNc1cccc(F)c1 + O (water); broken C-O in CCNc1cccc(O)c1 111.6, F-H in F (hydrogen fluoride) 136.3; formed C-F in CCNc1cccc(F)c1 126.8, O-H in O (water) 118.6; ΔH 247.9 - 245.4 = 2.5 kcal/mol

C=C(C)C=CCC#N + CCl (chloromethane) -> C=C(C)C (isobutene) + N#CCC=CCl; broken C-C in C=C(C)C=CCC#N 114.9, C-Cl in CCl (chloromethane) 83.6; formed C-C in C=C(C)C (isobutene) 99.2, C-Cl in N#CCC=CCl 95.2; ΔH 198.5 - 194.4 = 4.1 kcal/mol